## Computed conformers (isolated molecules, atoms numbered as in the SMILES, hydrogens last, from a machine-learned potential, ±0.004 eV)

### CC[C@@H](/C=N/c1nnno1)O[C@H]1CN[C@@H](OC)C1

| conformer | shape | relative energy (eV) |
| --- | --- | --- |
| 1 | C1-C2-C3-C4 -59°; C2-C3-C4-N5 -97°; C4-N5-C6-N7 -35°; C2-C3-O11-C12 168°; C3-O11-C12-C13 174° | 0.000 |
| 2 | C1-C2-C3-C4 -61°; C2-C3-C4-N5 -97°; C4-N5-C6-N7 -38°; C2-C3-O11-C12 166°; C3-O11-C12-C13 167° | 0.010 |
| 3 | C1-C2-C3-C4 177°; C2-C3-C4-N5 -122°; C4-N5-C6-N7 144°; C2-C3-O11-C12 162°; C3-O11-C12-C13 171° | 0.039 |
| 4 | C1-C2-C3-C4 64°; C2-C3-C4-N5 -101°; C4-N5-C6-N7 -40°; C2-C3-O11-C12 73°; C3-O11-C12-C13 151° | 0.063 |
| 5 | C1-C2-C3-C4 -60°; C2-C3-C4-N5 -98°; C4-N5-C6-N7 151°; C2-C3-O11-C12 166°; C3-O11-C12-C13 169° | 0.081 |

### CC[C@@H](/C=N/c1nnno1)O[C@H]1CN[C@H](OC)C1

| conformer | shape | relative energy (eV) |
| --- | --- | --- |
| 1 | C1-C2-C3-C4 -65°; C2-C3-C4-N5 118°; C4-N5-C6-N7 -39°; C2-C3-O11-C12 161°; C3-O11-C12-C13 168° | 0.000 |
| 2 | C1-C2-C3-C4 177°; C2-C3-C4-N5 -112°; C4-N5-C6-N7 -37°; C2-C3-O11-C12 161°; C3-O11-C12-C13 80° | 0.028 |
| 3 | C1-C2-C3-C4 63°; C2-C3-C4-N5 -116°; C4-N5-C6-N7 149°; C2-C3-O11-C12 171°; C3-O11-C12-C13 178° | 0.089 |
| 4 | C1-C2-C3-C4 177°; C2-C3-C4-N5 -120°; C4-N5-C6-N7 148°; C2-C3-O11-C12 164°; C3-O11-C12-C13 84° | 0.097 |